Bond lengths and angles, calculated (gas phase, atoms numbered as in the SMILES, hydrogens last)

**CC(=O)Nc1cc(C=O)ccc1C(N)=O**

{"bond": "C1-C2", "length_angstrom": 1.509}
{"bond": "C2=O3", "length_angstrom": 1.216}
{"bond": "C2-N4", "length_angstrom": 1.373}
{"bond": "N4-C5", "length_angstrom": 1.391}
{"bond": "C5:C6", "length_angstrom": 1.401}
{"bond": "C6:C7", "length_angstrom": 1.387}
{"bond": "C7-C8", "length_angstrom": 1.483}
{"bond": "C8=O9", "length_angstrom": 1.209}
{"bond": "C7:C10", "length_angstrom": 1.394}
{"bond": "C10:C11", "length_angstrom": 1.380}
{"bond": "C11:C12", "length_angstrom": 1.401}
{"bond": "C12-C13", "length_angstrom": 1.493}
{"bond": "C13-N14", "length_angstrom": 1.357}
{"bond": "C13=O15", "length_angstrom": 1.227}
{"bond": "C12:C5", "length_angstrom": 1.412}

{"angle": "C1-C2-O3", "value_degrees": 122.3}
{"angle": "C1-C2-N4", "value_degrees": 113.2}
{"angle": "O3-C2-N4", "value_degrees": 124.4}
{"angle": "C2-N4-C5", "value_degrees": 128.2}
{"angle": "N4-C5-C6", "value_degrees": 122.2}
{"angle": "N4-C5-C12", "value_degrees": 119.1}
{"angle": "C6-C5-C12", "value_degrees": 118.7}
{"angle": "C5-C6-C7", "value_degrees": 120.4}
{"angle": "C6-C7-C8", "value_degrees": 118.4}
{"angle": "C6-C7-C10", "value_degrees": 121.3}
{"angle": "C8-C7-C10", "value_degrees": 120.3}
{"angle": "C7-C8-O9", "value_degrees": 123.8}
{"angle": "C7-C10-C11", "value_degrees": 118.6}
{"angle": "C10-C11-C12", "value_degrees": 121.6}

**COc1ccc(CC(=O)C(=O)CC(C)=O)cc1**

{"bond": "C1-O2", "length_angstrom": 1.414}
{"bond": "O2-C3", "length_angstrom": 1.359}
{"bond": "C3:C4", "length_angstrom": 1.391}
{"bond": "C4:C5", "length_angstrom": 1.395}
{"bond": "C5:C6", "length_angstrom": 1.387}
{"bond": "C6-C7", "length_angstrom": 1.512}
{"bond": "C7-C8", "length_angstrom": 1.503}
{"bond": "C8=O9", "length_angstrom": 1.212}
{"bond": "C8-C10", "length_angstrom": 1.538}
{"bond": "C10=O11", "length_angstrom": 1.207}
{"bond": "C10-C12", "length_angstrom": 1.508}
{"bond": "C12-C13", "length_angstrom": 1.521}
{"bond": "C13-C14", "length_angstrom": 1.500}
{"bond": "C13=O15", "length_angstrom": 1.210}
{"bond": "C6:C16", "length_angstrom": 1.398}
{"bond": "C16:C17", "length_angstrom": 1.382}
{"bond": "C17:C3", "length_angstrom": 1.397}

{"angle": "C1-O2-C3", "value_degrees": 116.9}
{"angle": "O2-C3-C4", "value_degrees": 124.4}
{"angle": "O2-C3-C17", "value_degrees": 115.7}
{"angle": "C4-C3-C17", "value_degrees": 119.8}
{"angle": "C3-C4-C5", "value_degrees": 119.4}
{"angle": "C4-C5-C6", "value_degrees": 121.2}
{"angle": "C5-C6-C7", "value_degrees": 121.4}
{"angle": "C5-C6-C16", "value_degrees": 118.6}
{"angle": "C7-C6-C16", "value_degrees": 120.0}
{"angle": "C6-C7-C8", "value_degrees": 108.3}
{"angle": "C7-C8-O9", "value_degrees": 124.6}
{"angle": "C7-C8-C10", "value_degrees": 117.1}
{"angle": "O9-C8-C10", "value_degrees": 118.3}
{"angle": "C8-C10-O11", "value_degrees": 120.6}

**COC[C@@H]1CC[C@H](F)CC1**

{"bond": "C1-O2", "length_angstrom": 1.407}
{"bond": "O2-C3", "length_angstrom": 1.410}
{"bond": "C3-C4", "length_angstrom": 1.513}
{"bond": "C4-C5", "length_angstrom": 1.526}
{"bond": "C5-C6", "length_angstrom": 1.525}
{"bond": "C6-C7", "length_angstrom": 1.514}
{"bond": "C7-F8", "length_angstrom": 1.402}
{"bond": "C7-C9", "length_angstrom": 1.514}
{"bond": "C9-C10", "length_angstrom": 1.525}
{"bond": "C10-C4", "length_angstrom": 1.526}

{"angle": "C1-O2-C3", "value_degrees": 111.5}
{"angle": "O2-C3-C4", "value_degrees": 109.4}
{"angle": "C3-C4-C5", "value_degrees": 111.5}
{"angle": "C3-C4-C10", "value_degrees": 110.3}
{"angle": "C5-C4-C10", "value_degrees": 110.2}
{"angle": "C4-C5-C6", "value_degrees": 111.4}
{"angle": "C5-C6-C7", "value_degrees": 111.7}
{"angle": "C6-C7-F8", "value_degrees": 108.3}
{"angle": "C6-C7-C9", "value_degrees": 112.4}
{"angle": "F8-C7-C9", "value_degrees": 108.1}
{"angle": "C7-C9-C10", "value_degrees": 111.7}
{"angle": "C9-C10-C4", "value_degrees": 111.3}

**COC[C@@H]1CC[C@@H](F)CC1**

{"bond": "C1-O2", "length_angstrom": 1.407}
{"bond": "O2-C3", "length_angstrom": 1.411}
{"bond": "C3-C4", "length_angstrom": 1.518}
{"bond": "C4-C5", "length_angstrom": 1.531}
{"bond": "C5-C6", "length_angstrom": 1.528}
{"bond": "C6-C7", "length_angstrom": 1.515}
{"bond": "C7-F8", "length_angstrom": 1.402}
{"bond": "C7-C9", "length_angstrom": 1.514}
{"bond": "C9-C10", "length_angstrom": 1.526}
{"bond": "C10-C4", "length_angstrom": 1.530}

{"angle": "C1-O2-C3", "value_degrees": 111.5}
{"angle": "O2-C3-C4", "value_degrees": 109.0}
{"angle": "C3-C4-C5", "value_degrees": 111.1}
{"angle": "C3-C4-C10", "value_degrees": 112.4}
{"angle": "C5-C4-C10", "value_degrees": 110.2}
{"angle": "C4-C5-C6", "value_degrees": 112.6}
{"angle": "C5-C6-C7", "value_degrees": 111.5}
{"angle": "C6-C7-F8", "value_degrees": 108.1}
{"angle": "C6-C7-C9", "value_degrees": 112.4}
{"angle": "F8-C7-C9", "value_degrees": 108.2}
{"angle": "C7-C9-C10", "value_degrees": 111.7}
{"angle": "C9-C10-C4", "value_degrees": 112.4}

**CC/C(=N\CCl)OC**

{"bond": "C1-C2", "length_angstrom": 1.528}
{"bond": "C2-C3", "length_angstrom": 1.500}
{"bond": "C3=N4", "length_angstrom": 1.274}
{"bond": "N4-C5", "length_angstrom": 1.428}
{"bond": "C5-Cl6", "length_angstrom": 1.808}
{"bond": "C3-O7", "length_angstrom": 1.341}
{"bond": "O7-C8", "length_angstrom": 1.428}

{"angle": "C1-C2-C3", "value_degrees": 111.5}
{"angle": "C2-C3-N4", "value_degrees": 129.9}
{"angle": "C2-C3-O7", "value_degrees": 110.4}
{"angle": "N4-C3-O7", "value_degrees": 119.7}
{"angle": "C3-N4-C5", "value_degrees": 118.7}
{"angle": "N4-C5-Cl6", "value_degrees": 112.7}
{"angle": "C3-O7-C8", "value_degrees": 116.1}

**O/N=C/[C@H]1CCOC[C@@]2(F)CCCC[C@@H]2S1**

{"bond": "O1-N2", "length_angstrom": 1.403}
{"bond": "N2=C3", "length_angstrom": 1.272}
{"bond": "C3-C4", "length_angstrom": 1.492}
{"bond": "C4-C5", "length_angstrom": 1.533}
{"bond": "C5-C6", "length_angstrom": 1.525}
{"bond": "C6-O7", "length_angstrom": 1.422}
{"bond": "O7-C8", "length_angstrom": 1.412}
{"bond": "C8-C9", "length_angstrom": 1.525}
{"bond": "C9-F10", "length_angstrom": 1.405}
{"bond": "C9-C11", "length_angstrom": 1.519}
{"bond": "C11-C12", "length_angstrom": 1.525}
{"bond": "C12-C13", "length_angstrom": 1.523}
{"bond": "C13-C14", "length_angstrom": 1.526}
{"bond": "C14-C15", "length_angstrom": 1.526}
{"bond": "C15-S16", "length_angstrom": 1.820}
{"bond": "S16-C4", "length_angstrom": 1.824}
{"bond": "C15-C9", "length_angstrom": 1.528}

{"angle": "O1-N2-C3", "value_degrees": 110.6}
{"angle": "N2-C3-C4", "value_degrees": 119.4}
{"angle": "C3-C4-C5", "value_degrees": 110.2}
{"angle": "C3-C4-S16", "value_degrees": 110.0}
{"angle": "C5-C4-S16", "value_degrees": 116.6}
{"angle": "C4-C5-C6", "value_degrees": 117.1}
{"angle": "C5-C6-O7", "value_degrees": 112.7}
{"angle": "C6-O7-C8", "value_degrees": 117.1}
{"angle": "O7-C8-C9", "value_degrees": 111.3}
{"angle": "C8-C9-F10", "value_degrees": 105.1}
{"angle": "C8-C9-C11", "value_degrees": 112.4}
{"angle": "C8-C9-C15", "value_degrees": 113.1}
{"angle": "F10-C9-C11", "value_degrees": 107.4}
{"angle": "F10-C9-C15", "value_degrees": 108.0}